## Isomers, calculated (isolated molecules, 298.15 K)

### C7H13ClO (±0.19 kcal/mol)

{"isomer": "OCC[C@H]1CC[C@H]1CCl", "enthalpy_above_the_lowest_of_these_kcal_per_mol": 1.9}
{"isomer": "OCC[C@H]1CC[C@@H]1CCl", "enthalpy_above_the_lowest_of_these_kcal_per_mol": 0.0}

### C11H16N4O5 (±0.3 kcal/mol)

{"isomer": "CC(=O)Oc1noc(/C(C)=N\\O[C@H](C)CNC=O)c1N", "enthalpy_above_the_lowest_of_these_kcal_per_mol": 2.1}
{"isomer": "CC(=O)Oc1noc(/C(C)=N/O[C@H](C)CNC=O)c1N", "enthalpy_above_the_lowest_of_these_kcal_per_mol": 0.0}

### C8H14N2S (±0.2 kcal/mol)

{"isomer": "CS[C@H]1CCNC[C@]1(C)C#N", "enthalpy_above_the_lowest_of_these_kcal_per_mol": 1.1}
{"isomer": "CS[C@H]1CCNC[C@@]1(C)C#N", "enthalpy_above_the_lowest_of_these_kcal_per_mol": 0.0}

### C8H15ClN4O2S2 (±0.3 kcal/mol)

{"isomer": "CS[C@]1(S(N)(=O)=O)CCC[C@H](Cl)[C@H]1NNC#N", "enthalpy_above_the_lowest_of_these_kcal_per_mol": 5.8}
{"isomer": "CS[C@]1(S(N)(=O)=O)CCC[C@H](Cl)[C@@H]1NNC#N", "enthalpy_above_the_lowest_of_these_kcal_per_mol": 5.1}
{"isomer": "CS[C@]1(S(N)(=O)=O)CCC[C@@H](Cl)[C@H]1NNC#N", "enthalpy_above_the_lowest_of_these_kcal_per_mol": 3.3}
{"isomer": "CS[C@]1(S(N)(=O)=O)CCC[C@@H](Cl)[C@@H]1NNC#N", "enthalpy_above_the_lowest_of_these_kcal_per_mol": 0.0}

### C10H22N4O2 (±0.7 kcal/mol)

{"isomer": "CN[C@]12NC[C@H](NO)C[C@@]1(O)CNC[C@H]2C", "enthalpy_above_the_lowest_of_these_kcal_per_mol": 35.0}
{"isomer": "CCN(CN)[C@H]1[C@H](C=O)CN[C@@H]1OCCN", "enthalpy_above_the_lowest_of_these_kcal_per_mol": 24.6}
{"isomer": "COCNCC(=O)N[C@H]1CNCC[C@H]1CN", "enthalpy_above_the_lowest_of_these_kcal_per_mol": 0.0}

### C7H13O6P (±0.2 kcal/mol)

{"isomer": "O=C(O)[C@H]1CCC[C@@H](OP(=O)(O)O)C1", "enthalpy_above_the_lowest_of_these_kcal_per_mol": 0.2}
{"isomer": "O=C(O)[C@H]1CCC[C@H](OP(=O)(O)O)C1", "enthalpy_above_the_lowest_of_these_kcal_per_mol": 0.0}

### C14H18N2S (±0.7 kcal/mol)

{"isomer": "C=Cc1nnccc1S[C@@H]1CC[C@@H](C=C)CC1", "enthalpy_above_the_lowest_of_these_kcal_per_mol": 49.1}
{"isomer": "N#Cc1cc2c([nH]1)C[C@H](S)[C@@H]1CCCC[C@H]1C2", "enthalpy_above_the_lowest_of_these_kcal_per_mol": 0.0}

### C13H14O2S (±0.7 kcal/mol)

{"isomer": "COc1ccc(C[C@H](O)c2cccs2)cc1", "enthalpy_above_the_lowest_of_these_kcal_per_mol": 4.5}
{"isomer": "C=C[C@H](S/C=C/C(=O)O)c1ccc(C)cc1", "enthalpy_above_the_lowest_of_these_kcal_per_mol": 0.0}